## Effects of one substituent (computed, isolated molecules, 298.15 K, ±2 kJ/mol)

### Bond dissociation enthalpy

substituent: molecule | product | bond dissociation enthalpy (kJ/mol)
H: 2-(4-methylphenyl)pyridine, Cc1ccc(-c2ccccn2)cc1 | Cc1ccc(-c2ccc[c]n2)cc1 + [H] | 446.7
propynyl: CC#Cc1cccnc1-c1ccc(C)cc1 | CC#Cc1cc[c]nc1-c1ccc(C)cc1 + [H] | 447.7
carboxymethyl: Cc1ccc(-c2ncccc2CC(=O)O)cc1 | Cc1ccc(-c2n[c]ccc2CC(=O)O)cc1 + [H] | 447.8
carboxy: Cc1ccc(-c2ncccc2C(=O)O)cc1 | Cc1ccc(-c2n[c]ccc2C(=O)O)cc1 + [H] | 448.2
fluoro: Cc1ccc(-c2ncccc2F)cc1 | Cc1ccc(-c2n[c]ccc2F)cc1 + [H] | 450.7
hydroxy: Cc1ccc(-c2ncccc2O)cc1 | Cc1ccc(-c2n[c]ccc2O)cc1 + [H] | 452.1

substituent: molecule, product, bond dissociation enthalpy (kJ/mol)
carboxy: O=C(O)COC(=O)OCCl, O=C(O)COC(=O)O[CH]Cl + [H], 411.8
H: COC(=O)OCCl, COC(=O)O[CH]Cl + [H], 414.7
mercapto: O=C(OCS)OCCl, O=C(O[CH]Cl)OCS + [H], 415.6
cyanomethyl: N#CCCOC(=O)OCCl, N#CCCOC(=O)O[CH]Cl + [H], 416.2
formyl: O=CCOC(=O)OCCl, O=CCOC(=O)O[CH]Cl + [H], 416.5
trifluoromethyl: O=C(OCCl)OCC(F)(F)F, O=C(O[CH]Cl)OCC(F)(F)F + [H], 416.7

### Deprotonation enthalpy

substituent: molecule, product, deprotonation enthalpy (kJ/mol)
formyl: O=CCC(=O)CCc1ccccc1, O=C[CH-]C(=O)CCc1ccccc1, 1399.4
carboxymethyl: O=C(O)CCC(=O)CCc1ccccc1, O=C(O)C[CH-]C(=O)CCc1ccccc1, 1410.3
methoxycarbonyl: COC(=O)CC(=O)CCc1ccccc1, COC(=O)[CH-]C(=O)CCc1ccccc1, 1412.3
methylsulfonyl: CS(=O)(=O)CC(=O)CCc1ccccc1, CS(=O)(=O)[CH-]C(=O)CCc1ccccc1, 1412.4
acetyl: CC(=O)CC(=O)CCc1ccccc1, CC(=O)[CH-]C(=O)CCc1ccccc1, 1413.6
methylsulfonyloxy: CS(=O)(=O)OCC(=O)CCc1ccccc1, CS(=O)(=O)O[CH-]C(=O)CCc1ccccc1, 1435.4
trifluoromethyl: O=C(CCc1ccccc1)CC(F)(F)F, O=C([CH-]C(F)(F)F)CCc1ccccc1, 1442.7
ethynyl: C#CCC(=O)CCc1ccccc1, C#C[CH-]C(=O)CCc1ccccc1, 1445.4
azido: [N-]=[N+]=NCC(=O)CCc1ccccc1, [N-]=[N+]=N[CH-]C(=O)CCc1ccccc1, 1457.7
vinyl: C=CCC(=O)CCc1ccccc1, C=C[CH-]C(=O)CCc1ccccc1, 1458.2
bromo: O=C(CBr)CCc1ccccc1, O=C([CH-]Br)CCc1ccccc1, 1478.3
methylthio: CSCC(=O)CCc1ccccc1, CS[CH-]C(=O)CCc1ccccc1, 1478.4
propargyl: C#CCCC(=O)CCc1ccccc1, C#CC[CH-]C(=O)CCc1ccccc1, 1494.6
aminomethyl: NCCC(=O)CCc1ccccc1, NC[CH-]C(=O)CCc1ccccc1, 1501.1
amino: NCC(=O)CCc1ccccc1, N[CH-]C(=O)CCc1ccccc1, 1506.1
fluoro: O=C(CF)CCc1ccccc1, O=C([CH-]F)CCc1ccccc1, 1508.0
isopropyl: CC(C)CC(=O)CCc1ccccc1, CC(C)[CH-]C(=O)CCc1ccccc1, 1508.1
dimethylamino: CN(C)CC(=O)CCc1ccccc1, CN(C)[CH-]C(=O)CCc1ccccc1, 1508.1
ethyl: CCCC(=O)CCc1ccccc1, CC[CH-]C(=O)CCc1ccccc1, 1511.8
H: CC(=O)CCc1ccccc1, [CH2-]C(=O)CCc1ccccc1, 1526.6